# Conformers (computed, isolated molecules, atoms numbered as in the SMILES, hydrogens last, machine-learned potential, ±0.4 kJ/mol)

## NS(=O)(=O)[C@@H]1C[C@@H]2CSCC[C@@H]21

conformer  shape                               ΔE (kJ/mol)
1          H13-N1-S2-O3 0°; N1-S2-C5-C6 -74°   0.00
2          H13-N1-S2-O3 10°; N1-S2-C5-C6 -74°  2.42
3          H13-N1-S2-O3 0°; N1-S2-C5-C6 168°   2.93
4          H13-N1-S2-O3 -5°; N1-S2-C5-C6 173°  7.07
5          H13-N1-S2-O3 7°; N1-S2-C5-C6 -76°   7.92

## NS(=O)(=O)[C@@H]1C[C@@H]2CSCC[C@H]21

conformer  shape                                                                            ΔE (kJ/mol)
1          H13-N1-S2-O3 -129°; N1-S2-C5-C6 -71°; C6 on C7 equatorial; C5 on C12 equatorial  0.00
2          H13-N1-S2-O3 0°; N1-S2-C5-C6 169°; C6 on C7 equatorial; C5 on C12 equatorial     0.83
3          H13-N1-S2-O3 6°; N1-S2-C5-C6 50°; C6 on C7 equatorial; C5 on C12 equatorial      2.30
4          H13-N1-S2-O3 46°; N1-S2-C5-C6 -71°; C6 on C7 equatorial; C5 on C12 equatorial    5.36
5          H13-N1-S2-O3 2°; N1-S2-C5-C6 169°                                                15.00

## NS(=O)(=O)[C@@H]1C[C@H]2CSCC[C@@H]21

conformer  shape                                                                           ΔE (kJ/mol)
1          H13-N1-S2-O3 6°; N1-S2-C5-C6 -74°; C6 on C7 equatorial; C5 on C12 equatorial    0.00
2          H13-N1-S2-O3 -3°; N1-S2-C5-C6 170°; C6 on C7 equatorial; C5 on C12 equatorial   0.55
3          H13-N1-S2-O3 -131°; N1-S2-C5-C6 47°; C6 on C7 equatorial; C5 on C12 equatorial  5.36
4          H13-N1-S2-O3 177°; N1-S2-C5-C6 -74°; C6 on C7 equatorial; C5 on C12 equatorial  5.36
5          H13-N1-S2-O3 -1°; N1-S2-C5-C6 -70°                                              9.90

## NS(=O)(=O)[C@@H]1C[C@H]2CSCC[C@H]21

conformer  shape                                 ΔE (kJ/mol)
1          H13-N1-S2-O3 4°; N1-S2-C5-C6 -69°     0.00
2          H13-N1-S2-O3 -6°; N1-S2-C5-C6 171°    1.37
3          H13-N1-S2-O3 -128°; N1-S2-C5-C6 -73°  6.22
4          H13-N1-S2-O3 -7°; N1-S2-C5-C6 171°    6.72
5          H13-N1-S2-O3 -2°; N1-S2-C5-C6 51°     8.60

## NS(=O)(=O)[C@@H]1C[C@@H]2N[C@@]21S[C@@H](Cl)c1cccc2oncc12

conformer  shape                                                                                                                              ΔE (kJ/mol)
1          H22-N1-S2-O3 32°; N1-S2-C5-C6 43°; N8-C9-S10-C11 -65°; C9-S10-C11-Cl12 76°; S10-C11-C13-C14 -82°; hydrogen bond N1-H···N8 2.19 Å   0.00
2          H22-N1-S2-O3 -70°; N1-S2-C5-C6 43°; N8-C9-S10-C11 -68°; C9-S10-C11-Cl12 74°; S10-C11-C13-C14 116°; hydrogen bond N1-H···N8 2.20 Å  2.20
3          H22-N1-S2-O3 79°; N1-S2-C5-C6 34°; N8-C9-S10-C11 -62°; C9-S10-C11-Cl12 78°; S10-C11-C13-C14 -83°; hydrogen bond N1-H···N8 2.27 Å   5.77
4          H22-N1-S2-O3 -49°; N1-S2-C5-C6 32°; N8-C9-S10-C11 -65°; C9-S10-C11-Cl12 75°; S10-C11-C13-C14 115°                                  8.10

## NS(=O)(=O)[C@@H]1C[C@@H]2N[C@@]21S[C@H](Cl)c1cccc2oncc12

conformer  shape                                                                                                                                 ΔE (kJ/mol)
1          H22-N1-S2-O3 152°; N1-S2-C5-C6 -180°; N8-C9-S10-C11 -44°; C9-S10-C11-Cl12 -90°; S10-C11-C13-C14 101°; hydrogen bond N8-H···O4 2.11 Å  0.00
2          H22-N1-S2-O3 119°; N1-S2-C5-C6 57°; N8-C9-S10-C11 -82°; C9-S10-C11-Cl12 173°; S10-C11-C13-C14 -130°                                   0.85
3          H22-N1-S2-O3 22°; N1-S2-C5-C6 173°; N8-C9-S10-C11 170°; C9-S10-C11-Cl12 -59°; S10-C11-C13-C14 -117°; hydrogen bond N8-H···O4 2.17 Å   2.41
4          H22-N1-S2-O3 128°; N1-S2-C5-C6 172°; N8-C9-S10-C11 140°; C9-S10-C11-Cl12 178°; S10-C11-C13-C14 -120°; hydrogen bond N8-H···O4 2.12 Å  2.46
5          H22-N1-S2-O3 6°; N1-S2-C5-C6 -71°; N8-C9-S10-C11 -74°; C9-S10-C11-Cl12 -174°; S10-C11-C13-C14 50°; hydrogen bond N8-H···O3 2.19 Å     6.32